Conformers (computed, isolated molecules, atoms numbered as in the SMILES, hydrogens last, machine-learned potential, ±0.1 kcal/mol)

CS[C@@H]1O[C@@H](F)[C@H]2CCCC[C@@H]2[C@@]1(C#N)N(C(C)=O)C(=O)OCF

conformer,shape,ΔE (kcal/mol)
1,C1-S2-C3-O4 55°; C12-C13-N16-C17 -155°; C13-N16-C17-C18 -153°; C13-N16-C20-O21 27°; N16-C20-O22-C23 -170°; S2 on C3 equatorial; F6 on C5 axial; C8 on C7 equatorial; C11 on C12 equatorial; C14 on C13 axial; N16 on C13 equatorial; C5 on C7 equatorial; C13 on C12 equatorial,0.00
2,C1-S2-C3-O4 47°; C12-C13-N16-C17 67°; C13-N16-C17-C18 179°; C13-N16-C20-O21 -132°; N16-C20-O22-C23 -171°; S2 on C3 equatorial; F6 on C5 axial; C8 on C7 equatorial; C11 on C12 equatorial; C14 on C13 axial; N16 on C13 equatorial; C5 on C7 equatorial; C13 on C12 equatorial,0.25
3,C1-S2-C3-O4 43°; C12-C13-N16-C17 -112°; C13-N16-C17-C18 -121°; C13-N16-C20-O21 8°; N16-C20-O22-C23 174°; S2 on C3 equatorial; F6 on C5 axial; C8 on C7 equatorial; C11 on C12 equatorial; C14 on C13 axial; N16 on C13 equatorial; C5 on C7 equatorial; C13 on C12 equatorial,1.03
4,C1-S2-C3-O4 56°; C12-C13-N16-C17 81°; C13-N16-C17-C18 148°; C13-N16-C20-O21 161°; N16-C20-O22-C23 -178°; S2 on C3 equatorial; F6 on C5 axial; C8 on C7 equatorial; C11 on C12 equatorial; C14 on C13 axial; N16 on C13 equatorial; C5 on C7 equatorial; C13 on C12 equatorial,1.43
5,C1-S2-C3-O4 -72°; C12-C13-N16-C17 83°; C13-N16-C17-C18 144°; C13-N16-C20-O21 -8°; N16-C20-O22-C23 178°; S2 on C3 equatorial; F6 on C5 axial; C8 on C7 equatorial; C11 on C12 equatorial; C14 on C13 axial; N16 on C13 equatorial; C5 on C7 equatorial; C13 on C12 equatorial,2.60

CS[C@@H]1O[C@@H](F)[C@H]2CCCC[C@H]2[C@]1(C#N)N(C(C)=O)C(=O)OCF

conformer,shape,ΔE (kcal/mol)
1,C1-S2-C3-O4 -72°; C12-C13-N16-C17 163°; C13-N16-C17-C18 -139°; C13-N16-C20-O21 26°; N16-C20-O22-C23 -169°; S2 on C3 axial; F6 on C5 equatorial; C8 on C7 axial; C11 on C12 equatorial; C14 on C13 axial; N16 on C13 equatorial; C5 on C7 equatorial; C13 on C12 axial,0.00
2,C1-S2-C3-O4 -93°; C12-C13-N16-C17 -153°; C13-N16-C17-C18 145°; C13-N16-C20-O21 -12°; N16-C20-O22-C23 175°,2.78
3,C1-S2-C3-O4 -73°; C12-C13-N16-C17 -44°; C13-N16-C17-C18 -180°; C13-N16-C20-O21 -145°; N16-C20-O22-C23 -170°,2.95
4,C1-S2-C3-O4 -66°; C12-C13-N16-C17 -15°; C13-N16-C17-C18 140°; C13-N16-C20-O21 169°; N16-C20-O22-C23 171°,3.51
5,C1-S2-C3-O4 -63°; C12-C13-N16-C17 -13°; C13-N16-C17-C18 135°; C13-N16-C20-O21 -7°; N16-C20-O22-C23 -180°,5.14